# Conformers (computed, isolated molecules, atoms numbered as in the SMILES, hydrogens last, from a machine-learned potential, ±0.4 kJ/mol)

## CC(C)(C)[C@H](N)Cc1ccccc1

| conformer | shape | ΔE (kJ/mol) |
| --- | --- | --- |
| 1 | C1-C2-C5-N6 65°; C2-C5-N6-H24 -174°; C2-C5-C7-C8 -172°; C5-C7-C8-C9 -103° | 0.00 |
| 2 | C1-C2-C5-N6 -62°; C2-C5-N6-H24 -75°; C2-C5-C7-C8 -175°; C5-C7-C8-C9 -101° | 3.59 |
| 3 | C1-C2-C5-N6 -169°; C2-C5-N6-H24 63°; C2-C5-C7-C8 -157°; C5-C7-C8-C9 -85° | 9.33 |
| 4 | C1-C2-C5-N6 -66°; C2-C5-N6-H24 58°; C2-C5-C7-C8 69°; C5-C7-C8-C9 -108° | 12.53 |

## CO[C@H](NF)C(=O)O

| conformer | shape | ΔE (kJ/mol) |
| --- | --- | --- |
| 1 | C1-O2-C3-N4 -76°; O2-C3-N4-F5 173°; O2-C3-C6-O7 93°; C3-C6-O8-H14 177° | 0.00 |
| 2 | C1-O2-C3-N4 -64°; O2-C3-N4-F5 -70°; O2-C3-C6-O7 174°; C3-C6-O8-H14 -180° | 1.38 |
| 3 | C1-O2-C3-N4 -159°; O2-C3-N4-F5 66°; O2-C3-C6-O7 -97°; C3-C6-O8-H14 -177° | 3.04 |
| 4 | C1-O2-C3-N4 -175°; O2-C3-N4-F5 68°; O2-C3-C6-O7 37°; C3-C6-O8-H14 -177° | 4.08 |
| 5 | C1-O2-C3-N4 -66°; O2-C3-N4-F5 -75°; O2-C3-C6-O7 -3°; C3-C6-O8-H14 -180° | 4.64 |

## C/N=C(/CCl)NC(C)=O

| conformer | shape | ΔE (kJ/mol) |
| --- | --- | --- |
| 1 | N2-C3-C4-Cl5 114°; N2-C3-N6-C7 161°; C3-N6-C7-C8 171° | 0.00 |
| 2 | N2-C3-C4-Cl5 113°; N2-C3-N6-C7 162°; C3-N6-C7-C8 174° | 0.25 |
| 3 | N2-C3-C4-Cl5 -129°; N2-C3-N6-C7 -58°; C3-N6-C7-C8 -174° | 1.74 |
| 4 | N2-C3-C4-Cl5 0°; N2-C3-N6-C7 -180°; C3-N6-C7-C8 -177° | 10.27 |
| 5 | N2-C3-C4-Cl5 -115°; N2-C3-N6-C7 -162°; C3-N6-C7-C8 8° | 11.82 |

## FC(F)(F)OC=C=CCc1ccco1

| conformer | shape | ΔE (kJ/mol) |
| --- | --- | --- |
| 1 | F1-C2-O5-C6 60°; C2-O5-C6-C7 -1°; C7-C8-C9-C10 -8°; C8-C9-C10-C11 102° | 0.00 |
| 2 | F1-C2-O5-C6 -63°; C2-O5-C6-C7 4°; C7-C8-C9-C10 121°; C8-C9-C10-C11 -101° | 0.98 |
| 3 | F1-C2-O5-C6 -62°; C2-O5-C6-C7 2°; C7-C8-C9-C10 -119°; C8-C9-C10-C11 -112° | 1.39 |
| 4 | F1-C2-O5-C6 -62°; C2-O5-C6-C7 -169°; C7-C8-C9-C10 -123°; C8-C9-C10-C11 -112° | 2.15 |
| 5 | F1-C2-O5-C6 -179°; C2-O5-C6-C7 169°; C7-C8-C9-C10 -123°; C8-C9-C10-C11 111° | 2.37 |

## COC(=O)CC(C)(C)c1nc(C(N)=O)ncc1C#N

| conformer | shape | ΔE (kJ/mol) |
| --- | --- | --- |
| 1 | C1-O2-C3-O4 -6°; O2-C3-C5-C6 -156°; C3-C5-C6-C7 172°; C5-C6-C9-N10 5°; N10-C11-C12-N13 174° | 0.00 |
| 2 | C1-O2-C3-O4 -4°; O2-C3-C5-C6 -42°; C3-C5-C6-C7 -168°; C5-C6-C9-N10 1°; N10-C11-C12-N13 3°; hydrogen bond N13-H···O4 2.08 Å | 1.74 |
| 3 | C1-O2-C3-O4 2°; O2-C3-C5-C6 -150°; C3-C5-C6-C7 68°; C5-C6-C9-N10 132°; N10-C11-C12-N13 -177° | 4.44 |
| 4 | C1-O2-C3-O4 0°; O2-C3-C5-C6 -129°; C3-C5-C6-C7 64°; C5-C6-C9-N10 126°; N10-C11-C12-N13 -178° | 4.46 |

## NC(=O)C/C=N/CCc1ccccc1

| conformer | shape | ΔE (kJ/mol) |
| --- | --- | --- |
| 1 | H15-N1-C2-O3 -1°; N1-C2-C4-C5 41°; C2-C4-C5-N6 -113°; C5-N6-C7-C8 -125°; N6-C7-C8-C9 60° | 0.00 |
| 2 | H15-N1-C2-O3 -7°; N1-C2-C4-C5 -18°; C2-C4-C5-N6 9°; C5-N6-C7-C8 -103°; N6-C7-C8-C9 65°; hydrogen bond N1-H···N6 1.96 Å | 1.20 |